# Proton affinities, computed (gas phase, 298.15 K, machine-learned potential, ±0.02 eV)

## COc1ccccn1

ion formed      atom  proton affinity (eV)
COc1cccc[nH+]1  N     9.681
C[OH+]c1ccccn1  O     8.075

## C=CCC(C#N)CBr

ion formed         atom  proton affinity (eV)
C=CCC(C#[NH+])CBr  N     8.262